**Calculated bonds broken and formed (gas phase, 298.15 K, bond dissociation enthalpies in kJ/mol, ±2 kJ/mol)**

CCC(Cl)C1CO1 + BrBr (bromine) → CBr (bromomethane) + ClC(CBr)C1CO1; broken C-C in CCC(Cl)C1CO1 379.0, Br-Br in BrBr (bromine) 192.5; formed C-Br in CBr (bromomethane) 293.5, C-Br in ClC(CBr)C1CO1 290.0; ΔH 571.5 - 583.5 = -12.0 kJ/mol

CCC(Cl)CCOC + CCl (chloromethane) → CCC (propane) + COCCC(Cl)Cl; broken C-C in CCC(Cl)CCOC 371.2, C-Cl in CCl (chloromethane) 349.7; formed C-C in CCC (propane) 372.4, C-Cl in COCCC(Cl)Cl 330.0; ΔH 720.9 - 702.4 = 18.5 kJ/mol

CCC(N)Cl + BrBr (bromine) → CCBr (bromoethane) + NC(Cl)Br; broken C-C in CCC(N)Cl 365.4, Br-Br in BrBr (bromine) 192.5; formed C-Br in CCBr (bromoethane) 296.5, C-Br in NC(Cl)Br 262.3; ΔH 557.9 - 558.8 = -0.9 kJ/mol